Computed reaction energies (isolated molecules, 298.15 K, ±0.7 kcal/mol)

{"reaction": "CC(C)(C)CC(=S)OCC1CC1 + C = CC + CC(C)CC(=S)OCC1CC1", "type": "exchange of groups with methane", "reaction_enthalpy_kcal_per_mol": 4.4, "gibbs_energy_of_reaction_kcal_per_mol": 2.7}
{"reaction": "CC(C)(C)CC(=S)OCC1CC1 + C = CC(C)C + CCC(=S)OCC1CC1", "type": "exchange of groups with methane", "reaction_enthalpy_kcal_per_mol": 4.9, "gibbs_energy_of_reaction_kcal_per_mol": 2.1}
{"reaction": "CC(C)(C)CC(=S)OCC1CC1 + [H][H] = CC(C)COC(=S)CC(C)(C)C", "type": "opening of the three-membered ring with hydrogen", "reaction_enthalpy_kcal_per_mol": -38.3, "gibbs_energy_of_reaction_kcal_per_mol": -30.2}
{"reaction": "CC(C)(C)CC(=S)OCC1CC1 + ClCl = CC(C)(C)CC(=S)OC(Cl)C1CC1 + Cl", "type": "chlorination of a saturated carbon", "reaction_enthalpy_kcal_per_mol": -29.9, "gibbs_energy_of_reaction_kcal_per_mol": -28.9}
{"reaction": "CC(C)(C)CC(=S)OCC1CC1 + [H][H] = CCCCOC(=S)CC(C)(C)C", "type": "opening of the three-membered ring with hydrogen", "reaction_enthalpy_kcal_per_mol": -36.2, "gibbs_energy_of_reaction_kcal_per_mol": -28.5}
{"reaction": "CC(C)(C)CC(=S)OCC1CC1 + ClCl = CC(C)(C)C(Cl)C(=S)OCC1CC1 + Cl", "type": "chlorination of a saturated carbon", "reaction_enthalpy_kcal_per_mol": -27.2, "gibbs_energy_of_reaction_kcal_per_mol": -26.5}
{"reaction": "OC1CCC1c1ccncc1 = O=C1CCC1c1ccncc1 + [H][H]", "type": "loss of hydrogen from the alcohol", "reaction_enthalpy_kcal_per_mol": 14.5, "gibbs_energy_of_reaction_kcal_per_mol": 5.5}
{"reaction": "OC1CCC1c1ccncc1 + O[N+](=O)[O-] = O=[N+]([O-])c1cnccc1C1CCC1O + O", "type": "nitration of the aromatic ring with nitric acid", "reaction_enthalpy_kcal_per_mol": -27.3, "gibbs_energy_of_reaction_kcal_per_mol": -25.6}
{"reaction": "OC1CCC1c1ccncc1 + ClCl = OC1CCC1c1ccncc1Cl + Cl", "type": "chlorination of the aromatic ring", "reaction_enthalpy_kcal_per_mol": -29.2, "gibbs_energy_of_reaction_kcal_per_mol": -28.3}
{"reaction": "OC1CCC1c1ccncc1 = C1=CC(c2ccncc2)C1 + O", "type": "loss of water", "reaction_enthalpy_kcal_per_mol": 15.9, "gibbs_energy_of_reaction_kcal_per_mol": 4.5}
{"reaction": "OC1CCC1c1ccncc1 + ClCl = OC1CCC1c1ccnc(Cl)c1 + Cl", "type": "chlorination of the aromatic ring", "reaction_enthalpy_kcal_per_mol": -31.1, "gibbs_energy_of_reaction_kcal_per_mol": -30.5}
{"reaction": "OC1CCC1c1ccncc1 + ClCl = OC1CCC1(Cl)c1ccncc1 + Cl", "type": "chlorination of a saturated carbon", "reaction_enthalpy_kcal_per_mol": -31.9, "gibbs_energy_of_reaction_kcal_per_mol": -30.9}
{"reaction": "OC1CCC1c1ccncc1 + O[N+](=O)[O-] = O=[N+]([O-])c1cc(C2CCC2O)ccn1 + O", "type": "nitration of the aromatic ring with nitric acid", "reaction_enthalpy_kcal_per_mol": -29.5, "gibbs_energy_of_reaction_kcal_per_mol": -28.0}
{"reaction": "OC1CCC1c1ccncc1 + [H][H] = CCC(O)Cc1ccncc1", "type": "opening of the four-membered ring with hydrogen", "reaction_enthalpy_kcal_per_mol": -33.8, "gibbs_energy_of_reaction_kcal_per_mol": -26.7}
{"reaction": "COc1cc(Br)on1 + ClCl = COc1noc(Br)c1Cl + Cl", "type": "chlorination of the aromatic ring", "reaction_enthalpy_kcal_per_mol": -23.6, "gibbs_energy_of_reaction_kcal_per_mol": -23.3}
{"reaction": "COc1cc(Br)on1 + O[N+](=O)[O-] = COc1noc(Br)c1[N+](=O)[O-] + O", "type": "nitration of the aromatic ring with nitric acid", "reaction_enthalpy_kcal_per_mol": -19.6, "gibbs_energy_of_reaction_kcal_per_mol": -18.2}
{"reaction": "COc1cc(Br)on1 + ClCl = ClCOc1cc(Br)on1 + Cl", "type": "chlorination of a saturated carbon", "reaction_enthalpy_kcal_per_mol": -27.7, "gibbs_energy_of_reaction_kcal_per_mol": -27.1}
{"reaction": "COc1cc(Br)on1 + Cl = COc1cc(Cl)on1 + Br", "type": "exchange of bromine for chlorine", "reaction_enthalpy_kcal_per_mol": 0.7, "gibbs_energy_of_reaction_kcal_per_mol": 0.8}
{"reaction": "FC1CC2CCCNC12 + ClCl = FC1CC2CC(Cl)CNC12 + Cl", "type": "chlorination of a saturated carbon", "reaction_enthalpy_kcal_per_mol": -33.0, "gibbs_energy_of_reaction_kcal_per_mol": -32.4}
{"reaction": "FC1CC2CCCNC12 + [H][H] = CC(F)C1CCCCN1", "type": "opening of the four-membered ring with hydrogen", "reaction_enthalpy_kcal_per_mol": -37.6, "gibbs_energy_of_reaction_kcal_per_mol": -30.1}
{"reaction": "FC1CC2CCCNC12 + [H][H] = CC1CCCNC1CF", "type": "opening of the four-membered ring with hydrogen", "reaction_enthalpy_kcal_per_mol": -34.8, "gibbs_energy_of_reaction_kcal_per_mol": -27.3}
{"reaction": "FC1CC2CCCNC12 + ClCl = FC1CC2CCCNC12Cl + Cl", "type": "chlorination of a saturated carbon", "reaction_enthalpy_kcal_per_mol": -36.9, "gibbs_energy_of_reaction_kcal_per_mol": -36.2}
{"reaction": "CC(C)COC(=O)CN(C)C + ClCl = CC(C)COC(=O)CN(C)CCl + Cl", "type": "chlorination of a saturated carbon", "reaction_enthalpy_kcal_per_mol": -33.4, "gibbs_energy_of_reaction_kcal_per_mol": -32.9}
{"reaction": "CC(C)COC(=O)CN(C)C + C = CC(=O)OCC(C)C + CN(C)C", "type": "exchange of groups with methane", "reaction_enthalpy_kcal_per_mol": 1.7, "gibbs_energy_of_reaction_kcal_per_mol": -0.5}
{"reaction": "CC(C)COC(=O)CN(C)C + O = CC(C)CO + CN(C)CC(=O)O", "type": "hydrolysis of the C(=O)-O bond", "reaction_enthalpy_kcal_per_mol": 3.7, "gibbs_energy_of_reaction_kcal_per_mol": 2.3}
{"reaction": "CC(C)COC(=O)CN(C)C + C = CCC + CCOC(=O)CN(C)C", "type": "exchange of groups with methane", "reaction_enthalpy_kcal_per_mol": 4.4, "gibbs_energy_of_reaction_kcal_per_mol": 2.4}
{"reaction": "CC(C)COC(=O)CN(C)C + ClCl = CC(CCl)COC(=O)CN(C)C + Cl", "type": "chlorination of a saturated carbon", "reaction_enthalpy_kcal_per_mol": -28.4, "gibbs_energy_of_reaction_kcal_per_mol": -27.3}
{"reaction": "Fc1nc(C2CC2)c[nH]1 + ClCl = Fc1nc(C2CC2Cl)c[nH]1 + Cl", "type": "chlorination of a saturated carbon", "reaction_enthalpy_kcal_per_mol": -30.1, "gibbs_energy_of_reaction_kcal_per_mol": -29.6}
{"reaction": "Fc1nc(C2CC2)c[nH]1 + ClCl = Fc1nc(C2(Cl)CC2)c[nH]1 + Cl", "type": "chlorination of a saturated carbon", "reaction_enthalpy_kcal_per_mol": -30.9, "gibbs_energy_of_reaction_kcal_per_mol": -30.0}
{"reaction": "Fc1nc(C2CC2)c[nH]1 + ClCl = Fc1nc(C2CC2)c(Cl)[nH]1 + Cl", "type": "chlorination of the aromatic ring", "reaction_enthalpy_kcal_per_mol": -25.3, "gibbs_energy_of_reaction_kcal_per_mol": -24.9}
{"reaction": "Fc1nc(C2CC2)c[nH]1 + [H][H] = CC(C)c1c[nH]c(F)n1", "type": "opening of the three-membered ring with hydrogen", "reaction_enthalpy_kcal_per_mol": -38.2, "gibbs_energy_of_reaction_kcal_per_mol": -30.3}
{"reaction": "Fc1nc(C2CC2)c[nH]1 + [H][H] = CCCc1c[nH]c(F)n1", "type": "opening of the three-membered ring with hydrogen", "reaction_enthalpy_kcal_per_mol": -36.8, "gibbs_energy_of_reaction_kcal_per_mol": -29.2}
{"reaction": "Fc1nc(C2CC2)c[nH]1 + O[N+](=O)[O-] = O=[N+]([O-])c1[nH]c(F)nc1C1CC1 + O", "type": "nitration of the aromatic ring with nitric acid", "reaction_enthalpy_kcal_per_mol": -31.0, "gibbs_energy_of_reaction_kcal_per_mol": -29.3}
{"reaction": "O=C(O)C(O)C(=O)O + C = CC(O)C(=O)O + O=CO", "type": "exchange of groups with methane", "reaction_enthalpy_kcal_per_mol": 6.3, "gibbs_energy_of_reaction_kcal_per_mol": 3.1}
{"reaction": "O=C(O)C(O)C(=O)O + C = CC(=O)O + O=C(O)CO", "type": "exchange of groups with methane", "reaction_enthalpy_kcal_per_mol": 2.4, "gibbs_energy_of_reaction_kcal_per_mol": -1.5}
{"reaction": "O=C(O)C(O)C(=O)O + ClCl = O=C(O)C(O)(Cl)C(=O)O + Cl", "type": "chlorination of a saturated carbon", "reaction_enthalpy_kcal_per_mol": -25.8, "gibbs_energy_of_reaction_kcal_per_mol": -25.4}
{"reaction": "O=C(O)C(O)C(=O)O + CO = COC(=O)C(O)C(=O)O + O", "type": "esterification with methanol", "reaction_enthalpy_kcal_per_mol": -2.9, "gibbs_energy_of_reaction_kcal_per_mol": -2.4}
{"reaction": "O=C(O)C(O)C(=O)O = O=C(O)C(=O)C(=O)O + [H][H]", "type": "loss of hydrogen from the alcohol", "reaction_enthalpy_kcal_per_mol": 31.3, "gibbs_energy_of_reaction_kcal_per_mol": 21.9}
{"reaction": "O=C(O)C(O)C(=O)O + CN = CNC(=O)C(O)C(=O)O + O", "type": "condensation of the acid with methylamine", "reaction_enthalpy_kcal_per_mol": -13.3, "gibbs_energy_of_reaction_kcal_per_mol": -12.7}
{"reaction": "O=C(O)C(O)C(=O)O = O=C(O)CO + O=C=O", "type": "loss of carbon dioxide", "reaction_enthalpy_kcal_per_mol": -6.7, "gibbs_energy_of_reaction_kcal_per_mol": -18.6}
{"reaction": "COCCC(Br)Cc1ccccc1 + N = COCCC(N)Cc1ccccc1 + Br", "type": "exchange of bromine for amino", "reaction_enthalpy_kcal_per_mol": 5.4, "gibbs_energy_of_reaction_kcal_per_mol": 6.1}
{"reaction": "COCCC(Br)Cc1ccccc1 = COCCC=Cc1ccccc1 + Br", "type": "loss of hydrogen bromide", "reaction_enthalpy_kcal_per_mol": 16.4, "gibbs_energy_of_reaction_kcal_per_mol": 5.0}
{"reaction": "COCCC(Br)Cc1ccccc1 + C = CC(Br)Cc1ccccc1 + CCOC", "type": "exchange of groups with methane", "reaction_enthalpy_kcal_per_mol": 3.2, "gibbs_energy_of_reaction_kcal_per_mol": 0.6}
{"reaction": "COCCC(Br)Cc1ccccc1 + ClCl = COCC(Cl)C(Br)Cc1ccccc1 + Cl", "type": "chlorination of a saturated carbon", "reaction_enthalpy_kcal_per_mol": -29.6, "gibbs_energy_of_reaction_kcal_per_mol": -28.7}
{"reaction": "COCCC(Br)Cc1ccccc1 + O[N+](=O)[O-] = COCCC(Br)Cc1ccccc1[N+](=O)[O-] + O", "type": "nitration of the aromatic ring with nitric acid", "reaction_enthalpy_kcal_per_mol": -27.1, "gibbs_energy_of_reaction_kcal_per_mol": -25.4}
{"reaction": "COCCC(Br)Cc1ccccc1 + ClCl = COC(Cl)CC(Br)Cc1ccccc1 + Cl", "type": "chlorination of a saturated carbon", "reaction_enthalpy_kcal_per_mol": -34.8, "gibbs_energy_of_reaction_kcal_per_mol": -33.8}
{"reaction": "COCCC(Br)Cc1ccccc1 + C = COCCC(C)Br + Cc1ccccc1", "type": "exchange of groups with methane", "reaction_enthalpy_kcal_per_mol": 2.8, "gibbs_energy_of_reaction_kcal_per_mol": -0.4}
{"reaction": "COCCC(Br)Cc1ccccc1 + O[N+](=O)[O-] = COCCC(Br)Cc1cccc([N+](=O)[O-])c1 + O", "type": "nitration of the aromatic ring with nitric acid", "reaction_enthalpy_kcal_per_mol": -30.5, "gibbs_energy_of_reaction_kcal_per_mol": -28.5}
{"reaction": "NC1CC(S)CCC1=O + CN = CN=C1CCC(S)CC1N + O", "type": "imine formation with methylamine", "reaction_enthalpy_kcal_per_mol": -0.1, "gibbs_energy_of_reaction_kcal_per_mol": 1.5}
{"reaction": "NC1CC(S)CCC1=O + C#N = N#CC1(O)CCC(S)CC1N", "type": "addition of hydrogen cyanide to the carbonyl group", "reaction_enthalpy_kcal_per_mol": -15.7, "gibbs_energy_of_reaction_kcal_per_mol": -3.5}
{"reaction": "NC1CC(S)CCC1=O + [H][H] = NC1CC(S)CCC1O", "type": "hydrogenation of the C=O bond", "reaction_enthalpy_kcal_per_mol": -17.9, "gibbs_energy_of_reaction_kcal_per_mol": -8.1}
{"reaction": "NC1CC(S)CCC1=O + ClCl = NC1CC(S)(Cl)CCC1=O + Cl", "type": "chlorination of a saturated carbon", "reaction_enthalpy_kcal_per_mol": -30.1, "gibbs_energy_of_reaction_kcal_per_mol": -29.0}
{"reaction": "NC1CC(S)CCC1=O + CO = COC1(O)CCC(S)CC1N", "type": "addition of methanol to the carbonyl group", "reaction_enthalpy_kcal_per_mol": -14.2, "gibbs_energy_of_reaction_kcal_per_mol": 0.1}
{"reaction": "NC1CC(S)CCC1=O + ClCl = NC1CC(S)C(Cl)CC1=O + Cl", "type": "chlorination of a saturated carbon", "reaction_enthalpy_kcal_per_mol": -30.0, "gibbs_energy_of_reaction_kcal_per_mol": -29.1}
{"reaction": "NC1CC(S)CCC1=O + NO = NC1CC(S)CCC1=NO + O", "type": "oxime formation", "reaction_enthalpy_kcal_per_mol": -9.9, "gibbs_energy_of_reaction_kcal_per_mol": -7.8}
{"reaction": "NC1CC(S)CCC1=O + O = NC1CC(S)CCC1(O)O", "type": "hydration of the carbonyl group", "reaction_enthalpy_kcal_per_mol": -11.2, "gibbs_energy_of_reaction_kcal_per_mol": 1.5}
{"reaction": "CC(S)CCC=O + O = CC(S)CCC(O)O", "type": "hydration of the carbonyl group", "reaction_enthalpy_kcal_per_mol": -5.8, "gibbs_energy_of_reaction_kcal_per_mol": 5.6}
{"reaction": "CC(S)CCC=O + C#N = CC(S)CCC(O)C#N", "type": "addition of hydrogen cyanide to the carbonyl group", "reaction_enthalpy_kcal_per_mol": -11.9, "gibbs_energy_of_reaction_kcal_per_mol": -0.4}
{"reaction": "CC(S)CCC=O + [H][H] = CC(S)CCCO", "type": "hydrogenation of the C=O bond", "reaction_enthalpy_kcal_per_mol": -15.4, "gibbs_energy_of_reaction_kcal_per_mol": -7.3}
{"reaction": "CC(S)CCC=O + ClCl = O=CCCC(S)CCl + Cl", "type": "chlorination of a saturated carbon", "reaction_enthalpy_kcal_per_mol": -27.6, "gibbs_energy_of_reaction_kcal_per_mol": -27.1}
{"reaction": "CC(S)CCC=O + CN = CN=CCCC(C)S + O", "type": "imine formation with methylamine", "reaction_enthalpy_kcal_per_mol": -3.3, "gibbs_energy_of_reaction_kcal_per_mol": -2.0}
{"reaction": "CC(S)CCC=O + CO = COC(O)CCC(C)S", "type": "addition of methanol to the carbonyl group", "reaction_enthalpy_kcal_per_mol": -10.8, "gibbs_energy_of_reaction_kcal_per_mol": 2.4}
{"reaction": "CC(S)CCC=O + OO = CC(S)CCC(=O)O + O", "type": "oxidation of the C(=O)-H group with hydrogen peroxide", "reaction_enthalpy_kcal_per_mol": -88.7, "gibbs_energy_of_reaction_kcal_per_mol": -87.4}
{"reaction": "CC(S)CCC=O + ClCl = CC(S)C(Cl)CC=O + Cl", "type": "chlorination of a saturated carbon", "reaction_enthalpy_kcal_per_mol": -30.2, "gibbs_energy_of_reaction_kcal_per_mol": -29.4}
{"reaction": "COC(=O)CS(=O)(=O)NCC(N)=O + C = CC(N)=O + CNS(=O)(=O)CC(=O)OC", "type": "exchange of groups with methane", "reaction_enthalpy_kcal_per_mol": 4.2, "gibbs_energy_of_reaction_kcal_per_mol": -0.3}
{"reaction": "COC(=O)CS(=O)(=O)NCC(N)=O + ClCl = COC(=O)CS(=O)(=O)NC(Cl)C(N)=O + Cl", "type": "chlorination of a saturated carbon", "reaction_enthalpy_kcal_per_mol": -27.7, "gibbs_energy_of_reaction_kcal_per_mol": -26.8}
{"reaction": "COC(=O)CS(=O)(=O)NCC(N)=O + ClCl = NC(=O)CNS(=O)(=O)CC(=O)OCCl + Cl", "type": "chlorination of a saturated carbon", "reaction_enthalpy_kcal_per_mol": -27.4, "gibbs_energy_of_reaction_kcal_per_mol": -27.0}
{"reaction": "COC(=O)CS(=O)(=O)NCC(N)=O + C = COC(C)=O + CS(=O)(=O)NCC(N)=O", "type": "exchange of groups with methane", "reaction_enthalpy_kcal_per_mol": 0.5, "gibbs_energy_of_reaction_kcal_per_mol": -3.2}
{"reaction": "COC(=O)CS(=O)(=O)NCC(N)=O + O = COC(=O)CS(=O)(=O)NCC(=O)O + N", "type": "hydrolysis of the C(=O)-N bond", "reaction_enthalpy_kcal_per_mol": 2.2, "gibbs_energy_of_reaction_kcal_per_mol": 2.4}
{"reaction": "COC(=O)CS(=O)(=O)NCC(N)=O + O = CO + NC(=O)CNS(=O)(=O)CC(=O)O", "type": "hydrolysis of the C(=O)-O bond", "reaction_enthalpy_kcal_per_mol": 5.7, "gibbs_energy_of_reaction_kcal_per_mol": 4.0}
{"reaction": "CSc1cccc(C(=O)OCCO)c1 + OO = CS(=O)c1cccc(C(=O)OCCO)c1 + O", "type": "oxidation of the sulfur atom with hydrogen peroxide", "reaction_enthalpy_kcal_per_mol": -49.9, "gibbs_energy_of_reaction_kcal_per_mol": -48.5}
{"reaction": "CSc1cccc(C(=O)OCCO)c1 + C = CSc1cccc(C)c1 + O=COCCO", "type": "exchange of groups with methane", "reaction_enthalpy_kcal_per_mol": 11.3, "gibbs_energy_of_reaction_kcal_per_mol": 7.7}
{"reaction": "CSc1cccc(C(=O)OCCO)c1 = C=COC(=O)c1cccc(SC)c1 + O", "type": "loss of water", "reaction_enthalpy_kcal_per_mol": 8.9, "gibbs_energy_of_reaction_kcal_per_mol": -2.9}
{"reaction": "CSc1cccc(C(=O)OCCO)c1 + ClCl = CSc1cccc(C(=O)OCC(O)Cl)c1 + Cl", "type": "chlorination of a saturated carbon", "reaction_enthalpy_kcal_per_mol": -34.0, "gibbs_energy_of_reaction_kcal_per_mol": -32.8}
{"reaction": "CSc1cccc(C(=O)OCCO)c1 + O[N+](=O)[O-] = CSc1cc(C(=O)OCCO)cc([N+](=O)[O-])c1 + O", "type": "nitration of the aromatic ring with nitric acid", "reaction_enthalpy_kcal_per_mol": -29.2, "gibbs_energy_of_reaction_kcal_per_mol": -27.7}
{"reaction": "CSc1cccc(C(=O)OCCO)c1 + ClCl = CSc1cccc(C(=O)OCCO)c1Cl + Cl", "type": "chlorination of the aromatic ring", "reaction_enthalpy_kcal_per_mol": -22.5, "gibbs_energy_of_reaction_kcal_per_mol": -22.3}
{"reaction": "CSc1cccc(C(=O)OCCO)c1 + O[N+](=O)[O-] = CSc1ccc([N+](=O)[O-])c(C(=O)OCCO)c1 + O", "type": "nitration of the aromatic ring with nitric acid", "reaction_enthalpy_kcal_per_mol": -26.4, "gibbs_energy_of_reaction_kcal_per_mol": -24.2}
{"reaction": "CSc1cccc(C(=O)OCCO)c1 + O = CSc1cccc(C(=O)O)c1 + OCCO", "type": "hydrolysis of the C(=O)-O bond", "reaction_enthalpy_kcal_per_mol": 3.7, "gibbs_energy_of_reaction_kcal_per_mol": 1.6}